## Proton affinity by substituent, computed (isolated molecules, 298.15 K, machine-learned potential, ±2 kJ/mol)

substituent,molecule,product,proton affinity (kJ/mol)
ethyl,CCCC(=O)OC(=O)CC(=O)OC,CCCC(=[OH+])OC(=O)CC(=O)OC,845.3
formyl,COC(=O)CC(=O)OC(=O)CC=O,COC(=O)CC(=O)OC(=[OH+])CC=O,846.1
methylthio,COC(=O)CC(=O)OC(=O)CSC,COC(=O)CC(=O)OC(=[OH+])CSC,846.3
H,COC(=O)CC(=O)OC(C)=O,COC(=O)CC(=O)OC(C)=[OH+],846.5
methoxy,COCC(=O)OC(=O)CC(=O)OC,COCC(=[OH+])OC(=O)CC(=O)OC,851.2
4-aminophenyl,COC(=O)CC(=O)OC(=O)Cc1ccc(N)cc1,COC(=O)CC(=O)OC(=[OH+])Cc1ccc(N)cc1,870.4